Computed positions (Å) and forces (kcal/mol/Å, ±0.2), a distorted molecule. Atoms in the order of the SMILES, hydrogens last

OB(O)c1cccc(CC2CCC2)c1

Energy above the relaxed shape: 40.2 kcal/mol

Positions:
O1 0.259 -3.487 -3.594
B2 0.468 -2.226 -3.129
O3 1.448 -1.580 -3.777
C4 -0.378 -1.716 -1.874
C5 -1.203 -2.588 -1.164
C6 -1.958 -2.126 -0.183
C7 -1.798 -0.697 0.371
C8 -0.925 0.031 -0.310
C9 -0.680 1.464 0.239
C10 0.514 1.551 1.121
C11 0.808 2.866 1.820
C12 1.426 2.043 2.974
C13 0.621 0.803 2.361
C14 -0.221 -0.438 -1.406
H15 0.733 -3.703 -4.389
H16 1.675 -0.595 -3.404
H17 -1.313 -3.606 -1.546
H18 -2.604 -2.742 0.423
H19 -2.363 -0.467 1.237
H20 -1.557 1.751 0.828
H21 -0.652 2.162 -0.660
H22 1.459 1.277 0.473
H23 1.547 3.624 1.337
H24 -0.172 3.335 2.060
H25 1.202 2.381 3.943
H26 2.524 1.891 2.879
H27 1.059 -0.214 2.427
H28 -0.418 0.782 2.853
H29 0.481 0.305 -1.927

Forces:
O1 -22.3 -9.0 11.8
B2 -13.6 -14.5 16.9
O3 39.3 113.2 22.9
C4 39.6 -0.8 -29.7
C5 3.0 -30.4 -48.9
C6 -26.2 79.2 100.0
C7 -25.9 -140.2 -45.9
C8 22.4 89.9 27.7
C9 -21.8 -7.7 -42.4
C10 67.2 8.4 -96.4
C11 25.9 36.0 -10.2
C12 4.4 -26.0 -30.3
C13 -24.7 -15.5 85.2
C14 28.4 26.2 -31.2
H15 8.0 1.6 -4.9
H16 -23.4 -89.3 -31.6
H17 1.5 6.4 7.0
H18 -4.2 -7.5 -6.1
H19 -5.9 14.1 10.9
H20 -1.2 0.3 -2.0
H21 6.5 -13.0 27.6
H22 -34.8 11.3 22.3
H23 -37.3 -27.6 13.5
H24 18.9 0.1 4.5
H25 -6.5 3.1 30.4
H26 -18.0 5.0 -2.7
H27 -6.6 16.0 -6.3
H28 31.6 -3.3 -9.9
H29 -24.5 -26.1 17.4